# Bond dissociation enthalpy by substituent, calculated (isolated molecules, 298.15 K, from a machine-learned potential, ±2 kJ/mol)

| substituent | molecule | product | bond dissociation enthalpy (kJ/mol) |
| --- | --- | --- | --- |
| H | NC(B(O)O)C(=O)O | N[C](B(O)O)C(=O)O + [H] | 306.7 |
| 2-thienyl | O=C(O)C(Nc1cccs1)B(O)O | O=C(O)[C](Nc1cccs1)B(O)O + [H] | 308.2 |
| ethyl | CCNC(B(O)O)C(=O)O | CCN[C](B(O)O)C(=O)O + [H] | 311.3 |
| dimethylamino | CN(C)NC(B(O)O)C(=O)O | CN(C)N[C](B(O)O)C(=O)O + [H] | 315.8 |
| 4-methylphenyl | Cc1ccc(NC(B(O)O)C(=O)O)cc1 | Cc1ccc(N[C](B(O)O)C(=O)O)cc1 + [H] | 327.0 |
| methylsulfonyl | CS(=O)(=O)NC(B(O)O)C(=O)O | CS(=O)(=O)N[C](B(O)O)C(=O)O + [H] | 339.0 |
| mercapto | O=C(O)C(NS)B(O)O | O=C(O)[C](NS)B(O)O + [H] | 340.1 |
| trifluoromethoxy | O=C(O)C(NOC(F)(F)F)B(O)O | O=C(O)[C](NOC(F)(F)F)B(O)O + [H] | 341.5 |
| fluoro | O=C(O)C(NF)B(O)O | O=C(O)[C](NF)B(O)O + [H] | 343.2 |
| acetyl | CC(=O)NC(B(O)O)C(=O)O | CC(=O)N[C](B(O)O)C(=O)O + [H] | 350.5 |
| formyl | O=CNC(B(O)O)C(=O)O | O=CN[C](B(O)O)C(=O)O + [H] | 360.6 |